Electron affinities of radicals (calculated, isolated molecules, 298.15 K, machine-learned potential, ±2 kJ/mol):

radical: anion; electron affinity (kJ/mol)
[O]CC1CCCCC1O: [O-]CC1CCCCC1O; 253.9
[O]C1CCCCC1CO: [O-]C1CCCCC1CO; 255.1